Conformers of C(=N/c1cnc[nH]1)/N1CNCc2c1cnc1ccncc21, calculated (isolated molecules, atoms numbered as in the SMILES, hydrogens last, machine-learned potential, ±0.1 kcal/mol):

conformer: shape, relative energy (kcal/mol)
1: C1-N2-C3-C4 -25°; N2-C1-N8-C9 -45°, 0.00
2: C1-N2-C3-C4 -17°; N2-C1-N8-C9 -59°, 1.65
3: C1-N2-C3-C4 158°; N2-C1-N8-C9 -51°, 2.00
4: C1-N2-C3-C4 27°; N2-C1-N8-C9 -141°, 2.90